Calculated geometry and vibrations (isolated molecules, Å, at the energy minimum)

O=C(O)c1ccccc1Cc1ccccc1, C14H12O2:

28
C14H12O2
C 0.2395 -0.7356 1.1843
C -1.4847 -0.4247 -1.2916
H -0.7509 -2.6081 1.4493
H 3.5040 -2.8629 1.0686
H -2.3372 3.2786 -1.9360
C -1.0690 0.0168 1.1595
H -1.8464 -0.6570 1.5247
H -1.8709 -0.7253 -3.3783
H 3.6061 -0.4067 0.8274
C 1.6271 1.3539 0.9119
H 2.7935 2.6967 0.3792
C 2.6552 -0.8981 0.9638
O 2.8054 1.7318 0.3696
C 1.4940 -0.1228 1.0105
C 1.3652 -2.8915 1.2808
H 1.3018 -3.9651 1.3895
C 0.2075 -2.1232 1.3174
H -1.6913 2.5329 0.3289
C -1.7459 1.8189 -0.4811
C -2.1488 1.3262 -2.8071
O 0.8161 2.1680 1.2790
H -1.2382 -1.4642 -1.1148
C -1.4364 0.4839 -0.2328
C 2.5969 -2.2773 1.1012
H -1.0305 0.8737 1.8256
H -2.4211 1.6521 -3.8010
C -2.1023 2.2382 -1.7596
C -1.8387 -0.0093 -2.5690

Harmonic vibrations (cm^-1): 20, 28, 61, 75, 128, 178, 221, 268, 275, 377, 394, 410, 423, 459, 483, 527, 575, 599, 620, 630, 647, 708, 725, 735, 753, 771, 816, 834, 855, 858, 900, 921, 951, 981, 987, 1004, 1008, 1019, 1051, 1068, 1084, 1101, 1150, 1172, 1180, 1198, 1201, 1216, 1220, 1228, 1302, 1323, 1339, 1347, 1372, 1383, 1479, 1484, 1491, 1528, 1533, 1624, 1633, 1648, 1653, 1792, 3049, 3135, 3169, 3175, 3180, 3189, 3192, 3198, 3206, 3206, 3224, 3777
Zero-point energy: 590.5 kJ/mol
Entropy at 298.15 K (vibrations below 60 cm^-1 counted as 60): 476.4 J/(mol K)
Rotational constants (GHz): 0.849, 0.411, 0.332

C[S@](=O)[C@@H](Cl)CCF, C4H8ClFOS:

16
C4H8ClFOS
H -1.7772 -0.9892 -2.1561
O 1.5340 -1.6550 -1.0543
H -1.0545 0.6751 -0.2913
S 0.4889 -0.7010 -1.4770
H 1.1713 2.2454 2.3066
C 0.3669 1.6549 1.8723
C -0.2287 0.0412 0.0296
H -0.6498 -2.1439 -2.9178
F -0.6150 2.5371 1.4327
C -0.9343 -1.6580 -1.9883
H -0.0789 1.0224 2.6370
H 1.2930 1.5270 -0.0425
C 0.8677 0.8488 0.7005
H -1.1582 -2.3960 -1.2228
Cl -0.8826 -1.1797 1.1441
H 1.6574 0.1709 1.0276

Harmonic vibrations (cm^-1): 57, 60, 111, 171, 197, 212, 243, 284, 357, 400, 471, 490, 659, 708, 756, 870, 919, 954, 968, 1069, 1097, 1116, 1135, 1191, 1221, 1274, 1322, 1334, 1395, 1426, 1452, 1470, 1471, 1523, 3048, 3049, 3076, 3096, 3110, 3135, 3155, 3169
Zero-point energy: 318.3 kJ/mol
Entropy at 298.15 K (vibrations below 60 cm^-1 counted as 60): 411.4 J/(mol K)
Rotational constants (GHz): 2.207, 0.877, 0.777

C[C@H](O)[C@@H]1C[C@H](CCCc2nccc3[nH]cnc23)CCN1, C16H24N4O:

45
C16H24N4O
H -1.4507 -2.6683 0.0400
N -4.2067 -1.7591 0.8636
C 0.8174 2.1860 -2.0378
H 6.2506 0.3168 -1.0829
H 5.0883 0.6400 0.2056
H 4.9260 -0.8157 -0.7969
C -2.2037 -0.6646 0.0148
C 5.2030 0.2370 -0.8004
H -5.8755 -2.7231 1.5850
C -5.0743 -2.0486 1.8563
H 0.3878 2.8633 -2.7759
C 2.8862 1.0976 -1.3940
C 0.0667 0.8597 -2.0149
H 2.3311 1.6376 -3.2652
C 4.3601 1.0284 -1.7745
H 0.7568 -2.2674 -0.8807
C 0.0041 -1.4860 -1.0142
H 2.3118 -0.7604 -2.3130
H -0.5549 -1.5523 1.0590
O 4.8932 2.3402 -1.8326
H 2.6609 -0.8972 -0.5922
C -2.3714 0.6768 4.1042
H -0.9845 1.0278 -1.7769
H 4.1672 2.8930 -2.1491
H -1.8280 0.3526 0.1277
C -5.0067 -1.5574 3.1482
H -1.8315 1.3020 4.7954
H 2.8239 1.5650 -0.4040
H 0.6224 0.3166 -0.0228
H -2.7135 -0.7523 -0.9449
H -0.4553 -1.6680 -1.9908
C -1.0406 -1.6570 0.0848
H -5.7366 -1.8329 3.8947
C -3.1902 -0.9364 1.1060
H 4.4260 0.5613 -2.7697
H 0.7344 2.6740 -1.0635
N -2.0489 0.4848 2.8568
N -3.4982 -0.0058 4.4932
H 0.0983 0.4158 -3.0164
C -3.9383 -0.6988 3.3923
H -3.9158 0.0097 5.4048
C -3.0255 -0.3826 2.3821
C 0.7019 -0.1191 -1.0273
N 2.2403 2.0257 -2.3296
C 2.1926 -0.2589 -1.3442

Harmonic vibrations (cm^-1): 11, 15, 40, 54, 78, 85, 115, 139, 150, 196, 207, 230, 234, 270, 281, 302, 309, 324, 366, 408, 423, 439, 469, 476, 481, 499, 533, 548, 565, 572, 604, 611, 656, 664, 723, 769, 808, 813, 816, 830, 863, 874, 877, 883, 901, 930, 940, 949, 964, 970, 985, 1004, 1025, 1050, 1069, 1074, 1091, 1097, 1101, 1109, 1135, 1139, 1153, 1161, 1174, 1184, 1211, 1226, 1250, 1256, 1260, 1283, 1290, 1302, 1305, 1320, 1325, 1338, 1344, 1352, 1361, 1365, 1376, 1383, 1392, 1393, 1401, 1404, 1409, 1420, 1458, 1465, 1474, 1480, 1490, 1493, 1496, 1499, 1500, 1502, 1507, 1512, 1534, 1634, 1659, 2940, 2985, 2995, 3007, 3012, 3016, 3022, 3034, 3045, 3053, 3056, 3070, 3071, 3084, 3090, 3114, 3126, 3134, 3179, 3210, 3253, 3457, 3677, 3729
Zero-point energy: 1033.8 kJ/mol
Entropy at 298.15 K (vibrations below 60 cm^-1 counted as 60): 593.8 J/(mol K)
Rotational constants (GHz): 0.687, 0.113, 0.107

NS(=O)(=O)C(=O)n1ccnc1, C4H5N3O3S:

16
C4H5N3O3S
O -0.1908 1.9367 -0.1056
H 2.6697 2.2393 -0.2038
H -2.4878 0.9406 0.7459
C 0.1018 0.7717 -0.1014
S 1.7828 0.2437 -0.6149
H -3.5230 -1.5510 1.3173
C -2.5438 -1.2823 0.9648
O 2.4071 -0.2896 0.5468
C -0.5270 -1.6161 0.3203
O 1.6208 -0.5084 -1.8114
H 2.1440 2.0843 -1.8051
H 0.4175 -2.0498 0.0436
N -1.5756 -2.2551 0.7286
C -2.0669 -0.0451 0.6939
N -0.7521 -0.2429 0.2719
N 2.5233 1.6239 -0.9907

Harmonic vibrations (cm^-1): 35, 70, 136, 137, 200, 246, 293, 316, 367, 454, 491, 566, 584, 596, 646, 652, 710, 757, 838, 881, 899, 900, 952, 1034, 1088, 1092, 1118, 1212, 1288, 1317, 1331, 1432, 1433, 1524, 1579, 1598, 1778, 3271, 3278, 3304, 3543, 3658
Zero-point energy: 284.7 kJ/mol
Entropy at 298.15 K (vibrations below 60 cm^-1 counted as 60): 414.4 J/(mol K)
Rotational constants (GHz): 2.240, 0.720, 0.613

OB(O)NNc1ccsn1, C3H6BN3O2S:

16
C3H6BN3O2S
H 0.5713 1.5179 1.1018
O -0.7476 0.5300 3.1593
B -1.1052 0.4034 1.8473
S 1.5089 -0.5274 -3.2560
H 1.1169 -1.2720 0.2066
C 1.1120 -0.9035 -0.8052
N -0.2706 1.0151 0.8738
N 0.4534 0.5140 -2.5391
H 2.5190 -2.2477 -1.8319
H -2.3222 -0.2832 0.5292
H -1.3731 0.0923 3.7366
O -2.2201 -0.2947 1.4852
C 1.8370 -1.4139 -1.8443
H -0.8332 1.7766 -0.9128
C 0.3340 0.1946 -1.2685
N -0.5803 0.8984 -0.4820

Harmonic vibrations (cm^-1): 42, 51, 77, 202, 233, 317, 330, 443, 456, 474, 493, 564, 608, 635, 662, 687, 708, 769, 826, 845, 852, 873, 894, 968, 1018, 1047, 1083, 1216, 1281, 1355, 1382, 1448, 1454, 1494, 1562, 1595, 3240, 3256, 3548, 3594, 3824, 3896
Zero-point energy: 300.9 kJ/mol
Entropy at 298.15 K (vibrations below 60 cm^-1 counted as 60): 408.7 J/(mol K)
Rotational constants (GHz): 3.534, 0.521, 0.498

COC(=O)[C@H]1C[C@H](C(N)=O)CO1, C7H11NO4:

23
C7H11NO4
H -1.5091 1.6261 -0.0773
H 1.1622 1.4528 -2.0251
H -0.1627 -3.7305 1.9042
H 0.7399 1.8720 1.5167
C -0.5467 -0.2407 -0.7217
C -0.9147 -3.3497 1.2236
H -1.0038 -0.0378 -1.6875
C -1.1534 -1.5321 -0.2125
O 0.8588 -0.3336 -0.9112
C 1.4988 0.3100 0.1923
H -1.1202 -4.0679 0.4347
H -1.1618 0.5044 1.2363
H -1.8378 -3.1262 1.7515
H 1.5449 -0.3673 1.0472
N 1.0503 2.4049 -1.7226
H 2.5065 0.5700 -0.1227
O -0.3583 -2.1507 0.6678
C -0.7894 0.9015 0.2935
H 1.2282 3.1651 -2.3525
O 0.7746 3.8413 0.0025
C 0.6108 1.5072 0.5016
O -2.2501 -1.9185 -0.5242
C 0.8331 2.6998 -0.4147

Harmonic vibrations (cm^-1): 34, 43, 54, 93, 146, 153, 190, 249, 287, 311, 345, 364, 396, 450, 533, 639, 684, 708, 744, 764, 794, 844, 850, 938, 945, 966, 982, 1046, 1075, 1090, 1128, 1132, 1186, 1201, 1220, 1233, 1252, 1304, 1327, 1338, 1345, 1362, 1378, 1408, 1480, 1496, 1500, 1508, 1526, 1622, 1763, 1798, 3050, 3068, 3078, 3108, 3126, 3128, 3140, 3152, 3184, 3573, 3720
Zero-point energy: 493.8 kJ/mol
Entropy at 298.15 K (vibrations below 60 cm^-1 counted as 60): 456.5 J/(mol K)
Rotational constants (GHz): 2.410, 0.498, 0.485